Calculated bonds broken and formed (isolated molecules, 298.15 K, bond dissociation enthalpies in kJ/mol, from a machine-learned potential, ±2 kJ/mol)

O=NOCCC(=O)O + Br → O=C(O)CCBr + O=NO: ΔH -10.8 kJ/mol
  broken: C-O in O=NOCCC(=O)O 248.7, Br-H in Br 364.7
  formed: C-Br in O=C(O)CCBr 293.9, O-H in O=NO 330.3

CC(CN)c1nnco1 + F → CC(F)CN + c1nnco1: ΔH 63.1 kJ/mol
  broken: C-C in CC(CN)c1nnco1 486.7, F-H in F 570.3
  formed: C-F in CC(F)CN 486.3, C-H in c1nnco1 507.6

CC(C)CC(=O)OCC#N + CCl → CC#N + CC(C)CC(=O)OCCl: ΔH -29.0 kJ/mol
  broken: C-C in CC(C)CC(=O)OCC#N 478.3, C-Cl in CCl 349.7
  formed: C-C in CC#N 511.7, C-Cl in CC(C)CC(=O)OCCl 345.3